# Conformers of C[C@H]1C[C@H](C(C)(C)CO)CCCN1, calculated (gas phase, atoms numbered as in the SMILES, hydrogens last, ±0.1 kcal/mol)

conformer: shape | relative energy (kcal/mol)
1: C3-C4-C5-C6 -72°; C4-C5-C8-O9 58°; C5-C8-O9-H29 -66° | 0.00
2: C3-C4-C5-C6 -177°; C4-C5-C8-O9 -57°; C5-C8-O9-H29 67°; hydrogen bond O9-H···N13 1.90 Å | 1.13
3: C3-C4-C5-C6 -74°; C4-C5-C8-O9 -57°; C5-C8-O9-H29 -175° | 1.79
4: C3-C4-C5-C6 -76°; C4-C5-C8-O9 179°; C5-C8-O9-H29 -176° | 2.52
5: C3-C4-C5-C6 46°; C4-C5-C8-O9 178°; C5-C8-O9-H29 -70° | 2.71